Tautomers (calculated, isolated molecules, 298.15 K, ±0.4 kcal/mol)

tautomer A: tautomer B; ΔH (A to B) (kcal/mol); ΔG (A to B) (kcal/mol); B at equilibrium (%)
CC(=O)OC(=O)CCC(=O)O: C=C(O)OC(O)=CCC(=O)O; 42.2; 43.0; <1
CC(=O)OC(=O)CCC(=O)O: CC(=O)OC(O)=CCC(=O)O; 17.4; 17.5; <1
CC(=O)OC(=O)CCC(=O)O: C=C(O)OC(=O)CCC(=O)O; 19.4; 20.3; <1
CC(=O)OC(=O)CCC(=O)O: C=C(O)OC(O)=CC=C(O)O; 65.3; 65.5; <1
CC(=O)OC(=O)CCO: CC(=O)OC(O)=CCO; 18.5; 18.3; <1
CC(=O)OC(=O)CCO: C=C(O)OC(O)=CCO; 43.0; 43.3; <1
CC(=O)OC(=O)CCO: C=C(O)OC(=O)CCO; 17.9; 19.1; <1
CC(=O)OC(=O)CF: C=C(O)OC(=O)CF; 19.2; 19.7; <1
CC(=O)OC(=O)CF: CC(=O)OC(O)=CF; 18.7; 18.8; <1
CC(=O)OC(=O)CF: C=C(O)OC(O)=CF; 43.8; 44.0; <1